Conformers (computed, isolated molecules, atoms numbered as in the SMILES, hydrogens last, ±0.4 kJ/mol)

COC(=O)C[C@]1(NCC(C)C)CCCC[C@H]1[C@@](C)(CO)NN:

{"conformer": "1", "shape": "C1-O2-C3-O4 -6°; O2-C3-C5-C6 -133°; C3-C5-C6-N7 -41°; C5-C6-N7-C8 -53°; C6-N7-C8-C9 -107°; C5 on C6 equatorial; N7 on C6 axial; C17 on C16 equatorial; hydrogen bond N22-H···O4 2.06 Å", "energy_above_the_lowest_kj_per_mol": 0.0}
{"conformer": "2", "shape": "C1-O2-C3-O4 -1°; O2-C3-C5-C6 -63°; C3-C5-C6-N7 73°; C5-C6-N7-C8 37°; C6-N7-C8-C9 -176°; C5 on C6 axial; N7 on C6 equatorial; C17 on C16 axial; hydrogen bond N21-H···N7 2.26 Å", "energy_above_the_lowest_kj_per_mol": 12.2}
{"conformer": "3", "shape": "C1-O2-C3-O4 -6°; O2-C3-C5-C6 -31°; C3-C5-C6-N7 -172°; C5-C6-N7-C8 -60°; C6-N7-C8-C9 -178°; C5 on C6 equatorial; N7 on C6 axial; C17 on C16 equatorial", "energy_above_the_lowest_kj_per_mol": 12.4}
{"conformer": "4", "shape": "C1-O2-C3-O4 1°; O2-C3-C5-C6 35°; C3-C5-C6-N7 -40°; C5-C6-N7-C8 -56°; C6-N7-C8-C9 165°; C5 on C6 equatorial; N7 on C6 axial; C17 on C16 equatorial", "energy_above_the_lowest_kj_per_mol": 21.3}
{"conformer": "5", "shape": "C1-O2-C3-O4 -1°; O2-C3-C5-C6 147°; C3-C5-C6-N7 -165°; C5-C6-N7-C8 -169°; C6-N7-C8-C9 179°; C5 on C6 equatorial; N7 on C6 axial; C17 on C16 equatorial", "energy_above_the_lowest_kj_per_mol": 28.5}

COC(=O)C[C@]1(NCC(C)C)CCCC[C@@H]1[C@](C)(CO)NN:

{"conformer": "1", "shape": "C1-O2-C3-O4 -5°; O2-C3-C5-C6 -160°; C3-C5-C6-N7 -56°; C5-C6-N7-C8 -53°; C6-N7-C8-C9 -172°; hydrogen bond N7-H···O4 2.27 Å; hydrogen bond N22-H···O4 2.14 Å", "energy_above_the_lowest_kj_per_mol": 0.0}
{"conformer": "2", "shape": "C1-O2-C3-O4 0°; O2-C3-C5-C6 -153°; C3-C5-C6-N7 -49°; C5-C6-N7-C8 -41°; C6-N7-C8-C9 176°; hydrogen bond N21-H···O4 1.98 Å; hydrogen bond N22-H···O20 2.13 Å", "energy_above_the_lowest_kj_per_mol": 17.9}
{"conformer": "3", "shape": "C1-O2-C3-O4 -1°; O2-C3-C5-C6 139°; C3-C5-C6-N7 69°; C5-C6-N7-C8 -174°; C6-N7-C8-C9 173°; hydrogen bond N7-H···O4 2.11 Å", "energy_above_the_lowest_kj_per_mol": 19.6}
{"conformer": "4", "shape": "C1-O2-C3-O4 1°; O2-C3-C5-C6 84°; C3-C5-C6-N7 156°; C5-C6-N7-C8 -159°; C6-N7-C8-C9 166°; hydrogen bond O20-H···N7 1.85 Å", "energy_above_the_lowest_kj_per_mol": 20.9}
{"conformer": "5", "shape": "C1-O2-C3-O4 -3°; O2-C3-C5-C6 -92°; C3-C5-C6-N7 173°; C5-C6-N7-C8 -69°; C6-N7-C8-C9 171°; C5 on C6 axial; N7 on C6 equatorial; C17 on C16 equatorial; hydrogen bond N21-H···O4 2.18 Å", "energy_above_the_lowest_kj_per_mol": 25.4}

COC(=O)C[C@]1(NCC(C)C)CCCC[C@@H]1[C@@](C)(CO)NN:

{"conformer": "1", "shape": "C1-O2-C3-O4 -1°; O2-C3-C5-C6 -71°; C3-C5-C6-N7 75°; C5-C6-N7-C8 -168°; C6-N7-C8-C9 -174°; C5 on C6 axial; N7 on C6 equatorial; C17 on C16 equatorial; hydrogen bond N21-H···N7 1.93 Å", "energy_above_the_lowest_kj_per_mol": 0.0}
{"conformer": "2", "shape": "C1-O2-C3-O4 -5°; O2-C3-C5-C6 -127°; C3-C5-C6-N7 -41°; C5-C6-N7-C8 -65°; C6-N7-C8-C9 177°; C5 on C6 axial; N7 on C6 equatorial; C17 on C16 equatorial", "energy_above_the_lowest_kj_per_mol": 24.5}
{"conformer": "3", "shape": "C1-O2-C3-O4 0°; O2-C3-C5-C6 132°; C3-C5-C6-N7 98°; C5-C6-N7-C8 -58°; C6-N7-C8-C9 179°; C5 on C6 axial; N7 on C6 equatorial; C17 on C16 equatorial", "energy_above_the_lowest_kj_per_mol": 27.2}
{"conformer": "4", "shape": "C1-O2-C3-O4 -2°; O2-C3-C5-C6 -98°; C3-C5-C6-N7 169°; C5-C6-N7-C8 179°; C6-N7-C8-C9 174°; C5 on C6 axial; N7 on C6 equatorial; C17 on C16 equatorial; hydrogen bond N21-H···N7 1.98 Å", "energy_above_the_lowest_kj_per_mol": 36.6}
{"conformer": "5", "shape": "C1-O2-C3-O4 -2°; O2-C3-C5-C6 -96°; C3-C5-C6-N7 60°; C5-C6-N7-C8 -85°; C6-N7-C8-C9 166°", "energy_above_the_lowest_kj_per_mol": 51.1}